# Computed conformers of C=C(/C=N/O)c1cnc(OC)c(NC=O)c1 (gas phase, atoms numbered as in the SMILES, hydrogens last, ±0.1 kcal/mol)

| conformer | shape | energy above the lowest (kcal/mol) |
| --- | --- | --- |
| 1 | C1-C2-C3-N4 -175°; C3-N4-O5-H20 178°; C1-C2-C6-C7 46°; N8-C9-O10-C11 -1°; C9-C12-N13-C14 -179° | 0.00 |
| 2 | C1-C2-C3-N4 -174°; C3-N4-O5-H20 -180°; C1-C2-C6-C7 -140°; N8-C9-O10-C11 -1°; C9-C12-N13-C14 176° | 0.08 |
| 3 | C1-C2-C3-N4 34°; C3-N4-O5-H20 -178°; C1-C2-C6-C7 -152°; N8-C9-O10-C11 0°; C9-C12-N13-C14 177° | 1.51 |
| 4 | C1-C2-C3-N4 177°; C3-N4-O5-H20 178°; C1-C2-C6-C7 -44°; N8-C9-O10-C11 -1°; C9-C12-N13-C14 -153° | 1.94 |